Enthalpies of isomers, computed (isolated molecules, 298.15 K):

**C16H24N2O4 (±4 kJ/mol)**

isomer	relative enthalpy (kJ/mol)
NC(=O)[C@H]1[C@H]2CCC[C@@H](CO)[C@@H]2CO[C@H]1COc1ccc[nH]1	0.0
CO[C@H](CO)c1ccc(C(N)=O)cc1N[C@@H]1CCCOCC1	21.7
COC(=O)[C@H](O[C@H]1CCC[C@@H]([C@H](C)OC)C1)c1ccncn1	51.0

**C7H12O3S (±0.9 kJ/mol)**

isomer	relative enthalpy (kJ/mol)
C=C(CO/C=C\OC)[S@](C)=O	0.0
C=C(CO/C=C/OC)[S@](C)=O	3.1

**C7H12BN3O4S (±3 kJ/mol)**

isomer	relative enthalpy (kJ/mol)
CCc1nc(N)c(B(O)O)cc1S(N)(=O)=O	0.0
C[C@H]1CO[C@H](Oc2cn(B(O)O)nn2)SC1	134.3

**C15H17NO (±3 kJ/mol)**

isomer	relative enthalpy (kJ/mol)
CC(=O)NC[C@H](C)c1cccc2ccccc12	0.0
CC(=O)c1ccc2ccc(C(C)(C)C)cc2n1	27.3
OCc1cccc(NCCc2ccccc2)c1	102.8
CC(C)(C)/C=C/C(=O)Cc1ccc(C#N)cc1	131.1
COC[C@H]1C=CCC[C@@H]1c1ccc(C#N)cc1	178.4

**C9H11NS (±2 kJ/mol)**

isomer	relative enthalpy (kJ/mol)
Cc1ccc(CC(=N)S)cc1	0.0
C/C(S)=C/c1ccc(N)cc1	15.3
C/C(=C\S)c1ccc(N)cc1	17.9
CSCC(=N)c1ccccc1	23.1
CCCC(=S)c1ccncc1	50.2
CCC(=S)Cc1ccncc1	51.6
CC/N=C/C=C/c1cccs1	91.8
NC/C=C/C=C/c1cccs1	104.8
CS/C=C/C=C\C=C\CC#N	153.4
CC#CC[C@H](N)c1cccs1	164.8
C#CC[C@H](N)Cc1cccs1	173.2
CN(C)C=C=Cc1cccs1	204.7

**C8H10BrNO (±2 kJ/mol)**

isomer	relative enthalpy (kJ/mol)
N[C@](O)(CBr)c1ccccc1	0.0
Nc1ccc(COCBr)cc1	52.9
C=Cc1oc(Br)cc1N(C)C	205.8